Bond dissociation enthalpies of C=CC(C)=O (calculated, isolated molecules, 298.15 K, ±0.4 kcal/mol)

| bond | radicals formed | bond dissociation enthalpy (kcal/mol) |
| --- | --- | --- |
| C-H | [CH]=CC(C)=O + [H] (hydrogen atom) | 110.5 |
| C-H | C=[C]C(C)=O + [H] (hydrogen atom) | 108.7 |
| C-H | [CH2]C(=O)C=C + [H] (hydrogen atom) | 96.8 |
| C-C | [CH]=C (vinyl radical) + C[C]=O (acetyl radical) | 95.1 |
| C-C | C=C[C]=O + [CH3] (methyl radical) | 84.5 |